# Conformers (calculated, gas phase, atoms numbered as in the SMILES, hydrogens last, machine-learned potential, ±0.1 kcal/mol)

## CSCNC[C@H]1[C@H](NN)[C@@H](/C=N\O)C[C@H]1OC(F)(F)F

conformer	shape	ΔE (kcal/mol)
1	C1-S2-C3-N4 91°; S2-C3-N4-C5 -59°; C3-N4-C5-C6 -167°; N4-C5-C6-C7 -176°; C6-C7-N8-N9 -68°	0.00
2	C1-S2-C3-N4 66°; S2-C3-N4-C5 179°; C3-N4-C5-C6 170°; N4-C5-C6-C7 175°; C6-C7-N8-N9 178°; hydrogen bond N9-H···O13 2.18 Å	1.60
3	C1-S2-C3-N4 62°; S2-C3-N4-C5 68°; C3-N4-C5-C6 -113°; N4-C5-C6-C7 168°; C6-C7-N8-N9 -51°	1.92
4	C1-S2-C3-N4 175°; S2-C3-N4-C5 62°; C3-N4-C5-C6 166°; N4-C5-C6-C7 -48°; C6-C7-N8-N9 169°; hydrogen bond N4-H···O16 2.20 Å	4.07
5	C1-S2-C3-N4 -158°; S2-C3-N4-C5 83°; C3-N4-C5-C6 -155°; N4-C5-C6-C7 -179°; C6-C7-N8-N9 -66°	4.28

## COCC/C(=N/Cc1ccc(F)cc1)OC

conformer	shape	ΔE (kcal/mol)
1	C1-O2-C3-C4 172°; O2-C3-C4-C5 -61°; C3-C4-C5-N6 -75°; C5-N6-C7-C8 -94°; N6-C7-C8-C9 39°	0.00
2	C1-O2-C3-C4 -180°; O2-C3-C4-C5 179°; C3-C4-C5-N6 0°; C5-N6-C7-C8 -81°; N6-C7-C8-C9 -61°	0.39
3	C1-O2-C3-C4 105°; O2-C3-C4-C5 -64°; C3-C4-C5-N6 -84°; C5-N6-C7-C8 -81°; N6-C7-C8-C9 110°	0.74
4	C1-O2-C3-C4 175°; O2-C3-C4-C5 -65°; C3-C4-C5-N6 -79°; C5-N6-C7-C8 -177°; N6-C7-C8-C9 -73°	1.17
5	C1-O2-C3-C4 -178°; O2-C3-C4-C5 -177°; C3-C4-C5-N6 -93°; C5-N6-C7-C8 -83°; N6-C7-C8-C9 -65°	1.57

## C=Cc1ccc(CCO)o1

conformer	shape	ΔE (kcal/mol)
1	C1-C2-C3-C4 179°; C5-C6-C7-C8 -104°; C6-C7-C8-O9 63°; C7-C8-O9-H20 -55°	0.00
2	C1-C2-C3-C4 179°; C5-C6-C7-C8 118°; C6-C7-C8-O9 70°; C7-C8-O9-H20 -54°	0.17
3	C1-C2-C3-C4 -179°; C5-C6-C7-C8 -111°; C6-C7-C8-O9 -179°; C7-C8-O9-H20 179°	1.27
4	C1-C2-C3-C4 -5°; C5-C6-C7-C8 117°; C6-C7-C8-O9 70°; C7-C8-O9-H20 -53°	1.69
5	C1-C2-C3-C4 180°; C5-C6-C7-C8 32°; C6-C7-C8-O9 -69°; C7-C8-O9-H20 179°	2.16